Effects of one substituent (calculated, isolated molecules, 298.15 K, machine-learned potential, ±0.6 kcal/mol):

Bond dissociation enthalpy

{"substituent": "cyclopropyl", "molecule": "ClC(c1ccccc1)C1CC1", "product": "ClC(c1c[c]ccc1)C1CC1 + [H]", "bond_dissociation_enthalpy_kcal_per_mol": 112.7}
{"substituent": "ethyl", "molecule": "CCC(Cl)c1ccccc1", "product": "CCC(Cl)c1c[c]ccc1 + [H]", "bond_dissociation_enthalpy_kcal_per_mol": 112.7}
{"substituent": "dimethylphosphino", "molecule": "CP(C)C(Cl)c1ccccc1", "product": "CP(C)C(Cl)c1c[c]ccc1 + [H]", "bond_dissociation_enthalpy_kcal_per_mol": 112.8}
{"substituent": "hydroxy", "molecule": "OC(Cl)c1ccccc1", "product": "OC(Cl)c1c[c]ccc1 + [H]", "bond_dissociation_enthalpy_kcal_per_mol": 112.8}
{"substituent": "4-cyanophenyl", "molecule": "N#Cc1ccc(C(Cl)c2ccccc2)cc1", "product": "N#Cc1ccc(C(Cl)c2c[c]ccc2)cc1 + [H]", "bond_dissociation_enthalpy_kcal_per_mol": 113.0}
{"substituent": "fluoro", "molecule": "FC(Cl)c1ccccc1", "product": "FC(Cl)c1c[c]ccc1 + [H]", "bond_dissociation_enthalpy_kcal_per_mol": 113.0}

Proton affinity

{"substituent": "cyano", "molecule": "COC1CN(C#N)CCO1", "product": "COC1C[NH+](C#N)CCO1", "proton_affinity_kcal_per_mol": 195.8}
{"substituent": "nitro", "molecule": "COC1CN([N+](=O)[O-])CCO1", "product": "COC1C[NH+]([N+](=O)[O-])CCO1", "proton_affinity_kcal_per_mol": 198.4}
{"substituent": "bromo", "molecule": "COC1CN(Br)CCO1", "product": "COC1C[NH+](Br)CCO1", "proton_affinity_kcal_per_mol": 217.1}
{"substituent": "hydroxy", "molecule": "COC1CN(O)CCO1", "product": "COC1C[NH+](O)CCO1", "proton_affinity_kcal_per_mol": 218.7}
{"substituent": "H", "molecule": "COC1CNCCO1", "product": "COC1C[NH2+]CCO1", "proton_affinity_kcal_per_mol": 221.3}
{"substituent": "acetoxy", "molecule": "COC1CN(OC(C)=O)CCO1", "product": "COC1C[NH+](OC(C)=O)CCO1", "proton_affinity_kcal_per_mol": 224.7}
{"substituent": "dimethylamino", "molecule": "COC1CN(N(C)C)CCO1", "product": "COC1C[NH+](N(C)C)CCO1", "proton_affinity_kcal_per_mol": 225.1}
{"substituent": "acetamido", "molecule": "COC1CN(NC(C)=O)CCO1", "product": "COC1C[NH+](NC(C)=O)CCO1", "proton_affinity_kcal_per_mol": 225.5}
{"substituent": "hydroxymethyl", "molecule": "COC1CN(CO)CCO1", "product": "COC1C[NH+](CO)CCO1", "proton_affinity_kcal_per_mol": 227.8}
{"substituent": "ethyl", "molecule": "CCN1CCOC(OC)C1", "product": "CC[NH+]1CCOC(OC)C1", "proton_affinity_kcal_per_mol": 233.3}
{"substituent": "aminomethyl", "molecule": "COC1CN(CN)CCO1", "product": "COC1C[NH+](CN)CCO1", "proton_affinity_kcal_per_mol": 234.6}
{"substituent": "benzyl", "molecule": "COC1CN(Cc2ccccc2)CCO1", "product": "COC1C[NH+](Cc2ccccc2)CCO1", "proton_affinity_kcal_per_mol": 234.9}